## Effects of one substituent (computed, isolated molecules, 298.15 K, ±0.5 kcal/mol)

### Bond dissociation enthalpy

substituent	molecule	product	bond dissociation enthalpy (kcal/mol)
methylsulfonyl	CS(=O)(=O)CC(O)CN[N+](=O)[O-]	CS(=O)(=O)C[CH]O + [CH2]N[N+](=O)[O-]	80.2
fluoro	O=[N+]([O-])NCC(O)CF	[CH2]N[N+](=O)[O-] + O[CH]CF	81.7
isopropyl	CC(C)CC(O)CN[N+](=O)[O-]	CC(C)C[CH]O + [CH2]N[N+](=O)[O-]	81.9
H	CC(O)CN[N+](=O)[O-]	C[CH]O + [CH2]N[N+](=O)[O-]	82.8
carbamoyl	NC(=O)CC(O)CN[N+](=O)[O-]	NC(=O)C[CH]O + [CH2]N[N+](=O)[O-]	82.9
ethynyl	C#CCC(O)CN[N+](=O)[O-]	C#CC[CH]O + [CH2]N[N+](=O)[O-]	83.4
acetamido	CC(=O)NCC(O)CN[N+](=O)[O-]	CC(=O)NC[CH]O + [CH2]N[N+](=O)[O-]	83.5

### Deprotonation enthalpy

substituent	molecule	product	deprotonation enthalpy (kcal/mol)
nitro	C#Cc1ccc2nc([N+](=O)[O-])[nH]c2c1	C#Cc1ccc2nc([N+](=O)[O-])[n-]c2c1	320.3
carboxy	C#Cc1ccc2nc(C(=O)O)[nH]c2c1	C#Cc1ccc2nc(C(=O)O)[n-]c2c1	325.1
bromo	C#Cc1ccc2nc(Br)[nH]c2c1	C#Cc1ccc2nc(Br)[n-]c2c1	326.5
formyl	C#Cc1ccc2nc(C=O)[nH]c2c1	C#Cc1ccc2nc(C=O)[n-]c2c1	329.9
acetyl	C#Cc1ccc2nc(C(C)=O)[nH]c2c1	C#Cc1ccc2nc(C(C)=O)[n-]c2c1	332.9
vinyl	C#Cc1ccc2nc(C=C)[nH]c2c1	C#Cc1ccc2nc(C=C)[n-]c2c1	333.5
methoxy	C#Cc1ccc2nc(OC)[nH]c2c1	C#Cc1ccc2nc(OC)[n-]c2c1	335.2
aminomethyl	C#Cc1ccc2nc(CN)[nH]c2c1	C#Cc1ccc2nc(CN)[n-]c2c1	335.4

### Proton affinity

substituent	molecule	product	proton affinity (kcal/mol)
cyano	N#CCNS(=O)(=O)CS	N#CCNS(=O)(=[OH+])CS	184.0
bromo	O=S(=O)(CS)NCBr	O=S(=[OH+])(CS)NCBr	187.3
H	CNS(=O)(=O)CS	CNS(=O)(=[OH+])CS	191.1
cyclopropyl	O=S(=O)(CS)NCC1CC1	O=S(=[OH+])(CS)NCC1CC1	195.2
methylthio	CSCNS(=O)(=O)CS	CSCNS(=O)(=[OH+])CS	195.4
carboxy	O=C(O)CNS(=O)(=O)CS	O=C(O)CNS(=O)(=[OH+])CS	196.9
methylsulfonyl	CS(=O)(=O)CNS(=O)(=O)CS	CS(=O)(=O)CNS(=O)(=[OH+])CS	199.0
benzyl	O=S(=O)(CS)NCCc1ccccc1	O=S(=[OH+])(CS)NCCc1ccccc1	199.4